Isomers (calculated, gas phase, 298.15 K)

C6H9Br2NO2 (±0.009 eV)

| isomer | ΔH relative to the lowest isomer listed (eV) |
| --- | --- |
| O=[N+]([O-])[C@@H]1CC[C@H](Br)C[C@H]1Br | 0.000 |
| O=[N+]([O-])[C@@H]1CC[C@@H](Br)C[C@H]1Br | 0.011 |
| O=[N+]([O-])[C@@H]1CC[C@@H](Br)C[C@@H]1Br | 0.028 |
| O=[N+]([O-])[C@@H]1CC[C@H](Br)C[C@@H]1Br | 0.119 |

C8H11NO3 (±0.01 eV)

| isomer | ΔH relative to the lowest isomer listed (eV) |
| --- | --- |
| COC(=O)/C=C/C=C/NC(C)=O | 0.000 |
| COC(=O)/C=C\C=C\NC(C)=O | 0.011 |
| COC(=O)/C=C/C=C\NC(C)=O | 0.015 |
| COC(=O)/C=C\C=C/NC(C)=O | 0.117 |

C12H19BN4O4 (±0.013 eV)

| isomer | ΔH relative to the lowest isomer listed (eV) |
| --- | --- |
| Cc1cc(C(=O)N[C@@H]2CCC[C@H](NO)N2)cnc1B(O)O | 0.000 |
| Cc1cc(C(=O)N[C@@H]2CCC[C@@H](NO)N2)cnc1B(O)O | 0.147 |

C13H10F3N (±0.03 eV)

| isomer | ΔH relative to the lowest isomer listed (eV) |
| --- | --- |
| Nc1cccc(-c2ccc(C(F)(F)F)cc2)c1 | 0.000 |
| FC(F)(F)c1ccc(Cc2ccccc2)cn1 | 0.448 |
| FC(F)(F)[C@@H](c1ccccc1)c1ccncc1 | 0.456 |
| C=Cc1ccc(-c2ccc(C(F)(F)F)cc2)[nH]1 | 0.749 |
| FC(F)(F)c1ccc2ccc(C3CC3)nc2c1 | 0.792 |
| N#CC1=CCC[C@@H]1c1ccc(C(F)(F)F)cc1 | 0.892 |
| N#Cc1ccc(/C=C/[C@@H]2C[C@H]2C(F)(F)F)cc1 | 1.700 |
| CC#C/C=C\C=N\c1ccc(C(F)(F)F)cc1 | 2.707 |

C4H4FN (±0.013 eV)

| isomer | ΔH relative to the lowest isomer listed (eV) |
| --- | --- |
| Fc1ccc[nH]1 | 0.000 |
| N#C/C=C/CF | 0.443 |
| N#C[C@@H]1C[C@H]1F | 0.818 |
| C#CCC(=N)F | 1.356 |
| C#C/C=N/CF | 1.934 |
| Fn1cccc1 | 2.176 |

C11H18N4 (±0.03 eV)

| isomer | ΔH relative to the lowest isomer listed (eV) |
| --- | --- |
| C[C@@H]1CCCc2nc(CN)c(CN)nc21 | 0.000 |
| NCc1cncc(NC2CCCCC2)n1 | 0.105 |
| CN(c1cccnn1)[C@@H]1CCCCCN1 | 1.734 |
| CC(C)(C)CC(C)(C)c1cnnn1C#N | 1.897 |
| C[C@@H](c1nn[nH]n1)[C@H]1[C@@H]2CCCCC[C@@H]21 | 1.925 |
| C1C[C@@H]2[C@@H](/N=N/[C@H]3C[C@@H]4C[C@@H]4N3)C[C@@H]2N1 | 3.523 |

C7H14N2O2Si (±0.01 eV)

| isomer | ΔH relative to the lowest isomer listed (eV) |
| --- | --- |
| C[Si](C)(C)/C=N\C(=O)CC(N)=O | 0.000 |
| C[Si](C)(C)/C=N/C(=O)CC(N)=O | 0.023 |

C11H18ClN3O4S3 (±0.014 eV)

| isomer | ΔH relative to the lowest isomer listed (eV) |
| --- | --- |
| CSc1conc1S[C@@](C)(CCl)CS(=O)(=O)N[C@@H]1CNOC1 | 0.000 |
| CSc1conc1S[C@@](C)(CCl)CS(=O)(=O)N[C@H]1CNOC1 | 0.026 |